Tautomeric equilibria (computed, gas phase, 298.15 K, ±0.03 eV):

tautomer A                   tautomer B                   ΔH (A to B) (eV)  ΔG (A to B) (eV)  B at equilibrium (%)
O=Cc1cccc(N=C(O)c2ccccc2)c1  O=Cc1cccc(NC(=O)c2ccccc2)c1  -0.452            -0.452            >99
COC(=O)c1cccc(N=C(O)CC#N)c1  COC(=O)c1cccc(NC(=O)CC#N)c1  -0.580            -0.581            >99
COC(=O)c1cccc(NC(O)=CC#N)c1  COC(=O)c1cccc(NC(=O)CC#N)c1  -0.660            -0.670            >99
C=C(C)C1=CC(=CC)N=N1         C=Cc1cc(C(=C)C)[nH]n1        -0.789            -0.781            >99
C=CC1=CC(=C(C)C)N=N1         C=Cc1cc(C(=C)C)[nH]n1        -0.734            -0.720            >99
C=Cc1cc(C(=C)C)n[nH]1        C=Cc1cc(C(=C)C)[nH]n1        -0.005            0.003             47
COc1cccc(NC(O)=CC2CC2)c1     COc1cccc(NC(=O)CC2CC2)c1     -1.041            -1.044            >99
COc1cccc(N=C(O)CC2CC2)c1     COc1cccc(NC(=O)CC2CC2)c1     -0.532            -0.533            >99